## Computed reaction thermochemistry (gas phase, 298.15 K, machine-learned potential, ±3 kJ/mol)

| reaction | type | heat of reaction (kJ/mol) |
| --- | --- | --- |
| O=C(C[N+](=O)[O-])NCF + C = CC(=O)NCF + C[N+](=O)[O-] | exchange of groups with methane | -0.3 |
| O=C(C[N+](=O)[O-])NCF + 3 [H][H] = NCC(=O)NCF + 2 O | reduction of the nitro group with hydrogen | -456.1 |
| O=C(C[N+](=O)[O-])NCF + ClCl = O=C(C[N+](=O)[O-])NC(F)Cl + Cl | chlorination of a saturated carbon | -117.2 |
| O=C(C[N+](=O)[O-])NCF + C = CC[N+](=O)[O-] + O=CNCF | exchange of groups with methane | 18.7 |
| O=C(C[N+](=O)[O-])NCF + ClCl = O=C(NCF)C(Cl)[N+](=O)[O-] + Cl | chlorination of a saturated carbon | -89.7 |
| O=C(C[N+](=O)[O-])NCF + O = NCF + O=C(O)C[N+](=O)[O-] | hydrolysis of the C(=O)-N bond | 16.1 |
| O=C(C[N+](=O)[O-])NCS + O = NCS + O=C(O)C[N+](=O)[O-] | hydrolysis of the C(=O)-N bond | 36.5 |
| O=C(C[N+](=O)[O-])NCS + 3 [H][H] = NCC(=O)NCS + 2 O | reduction of the nitro group with hydrogen | -453.4 |
| O=C(C[N+](=O)[O-])NCS + ClCl = O=C(C[N+](=O)[O-])NC(S)Cl + Cl | chlorination of a saturated carbon | -104.3 |
| O=C(C[N+](=O)[O-])NCS + C = CC(=O)NCS + C[N+](=O)[O-] | exchange of groups with methane | 1.9 |
| O=C(C[N+](=O)[O-])NCS + ClCl = O=C(NCS)C(Cl)[N+](=O)[O-] + Cl | chlorination of a saturated carbon | -88.1 |
| O=C(C[N+](=O)[O-])NCS + C = CC[N+](=O)[O-] + O=CNCS | exchange of groups with methane | 20.7 |
| O=C(O)CNC(=O)CF + C = CCNC(=O)CF + O=CO | exchange of groups with methane | 34.0 |
| O=C(O)CNC(=O)CF = CNC(=O)CF + O=C=O | loss of carbon dioxide | -26.8 |
| O=C(O)CNC(=O)CF + ClCl = O=C(CF)NC(Cl)C(=O)O + Cl | chlorination of a saturated carbon | -108.3 |
| O=C(O)CNC(=O)CF + CO = COC(=O)CNC(=O)CF + O | esterification with methanol | -22.0 |
| O=C(O)CNC(=O)CF + CN = CNC(=O)CNC(=O)CF + O | condensation of the acid with methylamine | -34.5 |
| O=C(O)CNC(=O)CF + ClCl = O=C(O)CNC(=O)C(F)Cl + Cl | chlorination of a saturated carbon | -112.3 |
| O=C(O)CNC(=O)CF + O = NCC(=O)O + O=C(O)CF | hydrolysis of the C(=O)-N bond | 38.8 |
| O=C(O)CNC(=O)CF + C = CC(=O)NCC(=O)O + CF | exchange of groups with methane | 16.0 |
| O=C(O)CNC(=O)CO = O=CC(=O)NCC(=O)O + [H][H] | loss of hydrogen from the alcohol | 90.5 |
| O=C(O)CNC(=O)CO = CNC(=O)CO + O=C=O | loss of carbon dioxide | -24.4 |
| O=C(O)CNC(=O)CO + CN = CNC(=O)CNC(=O)CO + O | condensation of the acid with methylamine | -33.3 |
| O=C(O)CNC(=O)CO + O = NCC(=O)O + O=C(O)CO | hydrolysis of the C(=O)-N bond | 26.9 |
| O=C(O)CNC(=O)CO + CO = COC(=O)CNC(=O)CO + O | esterification with methanol | -22.3 |
| O=C(O)CNC(=O)CO + C = CC(=O)NCC(=O)O + CO | exchange of groups with methane | 25.6 |
| O=C(O)CNC(=O)CO + C = CC(=O)O + CNC(=O)CO | exchange of groups with methane | 13.6 |
| O=C(O)CNC(=O)CO + ClCl = O=C(CO)NC(Cl)C(=O)O + Cl | chlorination of a saturated carbon | -108.5 |
| O=C(O)CNC(=O)CS + C = CCNC(=O)CS + O=CO | exchange of groups with methane | 33.8 |
| O=C(O)CNC(=O)CS + CN = CNC(=O)CNC(=O)CS + O | condensation of the acid with methylamine | -30.1 |
| O=C(O)CNC(=O)CS + C = CCS + O=CNCC(=O)O | exchange of groups with methane | 33.8 |
| O=C(O)CNC(=O)CS = CNC(=O)CS + O=C=O | loss of carbon dioxide | -26.8 |
| O=C(O)CNC(=O)CS + CO = COC(=O)CNC(=O)CS + O | esterification with methanol | -22.9 |
| O=C(O)CNC(=O)CS + ClCl = O=C(O)CNC(=O)C(S)Cl + Cl | chlorination of a saturated carbon | -104.9 |
| O=C(O)CNC(=O)CS + ClCl = O=C(CS)NC(Cl)C(=O)O + Cl | chlorination of a saturated carbon | -111.1 |
| O=C(O)CNC(=O)CS + O = NCC(=O)O + O=C(O)CS | hydrolysis of the C(=O)-N bond | 31.1 |
| O=CCC(=O)NCBr + O = O=C(CC(O)O)NCBr | hydration of the carbonyl group | -41.1 |
| O=CCC(=O)NCBr + NO = O=C(CC=NO)NCBr + O | oxime formation | -49.0 |
| O=CCC(=O)NCBr + C = CC(=O)NCBr + CC=O | exchange of groups with methane | 8.1 |
| O=CCC(=O)NCBr + ClCl = O=CC(Cl)C(=O)NCBr + Cl | chlorination of a saturated carbon | -97.9 |
| O=CCC(=O)NCBr + C#N = N#CC(O)CC(=O)NCBr | addition of hydrogen cyanide to the carbonyl group | -61.3 |
| O=CCC(=O)NCBr + O = NCBr + O=CCC(=O)O | hydrolysis of the C(=O)-N bond | 16.7 |
| O=CCC(=O)NCBr + CN = CN=CCC(=O)NCBr + O | imine formation with methylamine | -28.8 |
| O=CCC(=O)NCBr + OO = O=C(O)CC(=O)NCBr + O | oxidation of the C(=O)-H group with hydrogen peroxide | -371.0 |
| O=CCC(=O)NCCl + OO = O=C(O)CC(=O)NCCl + O | oxidation of the C(=O)-H group with hydrogen peroxide | -370.6 |
| O=CCC(=O)NCCl + C#N = N#CC(O)CC(=O)NCCl | addition of hydrogen cyanide to the carbonyl group | -61.7 |
| O=CCC(=O)NCCl + NO = O=C(CC=NO)NCCl + O | oxime formation | -58.0 |
| O=CCC(=O)NCCl + [H][H] = O=C(CCO)NCCl | hydrogenation of the C=O bond | -81.4 |
| O=CCC(=O)NCCl + ClCl = O=CC(Cl)C(=O)NCCl + Cl | chlorination of a saturated carbon | -101.6 |
| O=CCC(=O)NCCl + O = NCCl + O=CCC(=O)O | hydrolysis of the C(=O)-N bond | 16.4 |
| O=CCC(=O)NCCl + ClCl = O=CCC(=O)NC(Cl)Cl + Cl | chlorination of a saturated carbon | -106.4 |
| O=CCC(=O)NCCl + C = CC(=O)NCCl + CC=O | exchange of groups with methane | 12.9 |
| O=CCC(=O)NCF + C#N = N#CC(O)CC(=O)NCF | addition of hydrogen cyanide to the carbonyl group | -59.6 |
| O=CCC(=O)NCF + CN = CN=CCC(=O)NCF + O | imine formation with methylamine | -14.4 |
| O=CCC(=O)NCF + C = CC(=O)NCF + CC=O | exchange of groups with methane | 7.3 |
| O=CCC(=O)NCF + OO = O=C(O)CC(=O)NCF + O | oxidation of the C(=O)-H group with hydrogen peroxide | -370.8 |
| O=CCC(=O)NCF + [H][H] = O=C(CCO)NCF | hydrogenation of the C=O bond | -82.2 |
| O=CCC(=O)NCF + CO = COC(O)CC(=O)NCF | addition of methanol to the carbonyl group | -56.6 |
| O=CCC(=O)NCF + ClCl = O=CCC(=O)NC(F)Cl + Cl | chlorination of a saturated carbon | -120.8 |
| O=CCC(=O)NCF + C = CCC=O + O=CNCF | exchange of groups with methane | 34.0 |